Reaction thermochemistry, calculated (gas phase, 298.15 K, machine-learned potential, ±0.6 kcal/mol)

reaction: reaction enthalpy (kcal/mol), ΔG (kcal/mol)
C#CCOC(=O)C(N)N(C)C + O (water) → C#CCO (hydroxymethylacetylene) + CN(C)C(N)C(=O)O: 3.4, 1.9
C#CCOC(=O)C(N)O + C (methane) → C#CCOC=O + CC(N)O: 6.4, 4.4
C#CCOC(=O)C(N)S + O (water) → C#CCO (hydroxymethylacetylene) + NC(S)C(=O)O: 3.3, 1.7
C=CC(N)C(=O)OC + Br (hydrogen bromide) → COC(=O)C(N)C(C)Br: -20.6, -9.6
C=CC(N)C(=O)OCBr + O (water) → NC(CCO)C(=O)OCBr: -9.9, 0.6
C=CC(N)C(=O)OCC + O (water) → C=CC(N)C(=O)O + CCO (ethanol): 5.1, 4.3